## Calculated electron affinities of radicals (gas phase, 298.15 K, ±0.7 kcal/mol)

| radical | anion | electron affinity (kcal/mol) |
| --- | --- | --- |
| C#C[CH]C(=O)C=CC(O)c1ccc([N+](=O)[O-])cc1 | C#C[CH-]C(=O)C=CC(O)c1ccc([N+](=O)[O-])cc1 | 70.8 |
| C#CCC(=O)C=CC([O])c1ccc([N+](=O)[O-])cc1 | C#CCC(=O)C=CC([O-])c1ccc([N+](=O)[O-])cc1 | 77.0 |
| [C]#CCC(=O)C=CC(O)c1ccc([N+](=O)[O-])cc1 | [C-]#CCC(=O)C=CC(O)c1ccc([N+](=O)[O-])cc1 | 88.0 |